## Reaction enthalpies from bond strengths, computed (gas phase, 298.15 K, bond dissociation enthalpies in kJ/mol, machine-learned potential, ±1.9 kJ/mol)

COCC1OC1C#N + [H][H] (hydrogen) -> N#CC1OC1CO + C (methane)
Broken: O-C in COCC1OC1C#N 352.6, H-H in [H][H] (hydrogen) 435.4
Formed: O-H in N#CC1OC1CO 449.9, C-H in C (methane) 438.0
ΔH = 788.0 - 887.9 = -99.9 kJ/mol